Electron affinities of radicals, computed (gas phase, 298.15 K, machine-learned potential, ±0.5 kcal/mol)

radical: anion; electron affinity (kcal/mol)
COC(=O)[C]1CCC(C(C)=O)C1: COC(=O)[C-]1CCC(C(C)=O)C1; 38.1
COC(=O)C1CC[C](C(C)=O)C1: COC(=O)C1CC[C-](C(C)=O)C1; 35.6
[CH2]C(=O)C1CCC(C(=O)OC)C1: [CH2-]C(=O)C1CCC(C(=O)OC)C1; 47.9
COC(=O)[C]1CCC(C=O)C1: COC(=O)[C-]1CCC(C=O)C1; 38.4
COC(=O)C1CC[C](C=O)C1: COC(=O)C1CC[C-](C=O)C1; 39.0